**Geometry and vibrations (calculated, isolated molecules, Å, at the energy minimum)**

OB(O)c1ccc(/C=C/c2ncccn2)cc1, C12H11BN2O2:

28
OB(O)c1ccc(/C=C/c2ncccn2)cc1 C12H11BN2O2
O 3.454 4.496 1.647
B 2.709 4.317 0.522
O 2.743 5.349 -0.365
C 1.871 3.011 0.266
C 1.374 2.243 1.329
C 0.636 1.091 1.115
C 0.371 0.646 -0.186
C -0.386 -0.570 -0.479
C -0.906 -1.414 0.424
C -1.643 -2.625 0.057
N -1.797 -2.911 -1.246
C -2.467 -4.022 -1.532
C -2.990 -4.854 -0.551
C -2.777 -4.465 0.762
N -2.106 -3.358 1.080
C 0.863 1.403 -1.253
C 1.593 2.563 -1.029
H 3.472 3.720 2.207
H 2.147 5.223 -1.102
H 1.548 2.561 2.350
H 0.262 0.535 1.964
H -0.528 -0.809 -1.527
H -0.812 -1.254 1.489
H -2.588 -4.252 -2.583
H -3.531 -5.754 -0.798
H -3.151 -5.053 1.590
H 0.671 1.071 -2.265
H 1.968 3.112 -1.885

Harmonic vibrations (cm^-1): 17, 36, 57, 58, 77, 131, 144, 184, 215, 269, 294, 363, 403, 404, 420, 479, 497, 504, 540, 543, 572, 639, 642, 649, 660, 723, 748, 801, 811, 846, 851, 857, 901, 902, 974, 990, 1004, 1004, 1006, 1008, 1014, 1018, 1036, 1094, 1109, 1129, 1136, 1205, 1212, 1232, 1246, 1298, 1316, 1331, 1341, 1364, 1374, 1419, 1448, 1459, 1470, 1552, 1597, 1604, 1619, 1655, 1690, 3156, 3156, 3169, 3173, 3178, 3183, 3192, 3201, 3223, 3896, 3899
Zero-point energy: 565.9 kJ/mol
Entropy at 298.15 K (vibrations below 60 cm^-1 counted as 60): 512.6 J/(mol K)
Rotational constants (GHz): 2.174, 0.144, 0.136

OB(O)c1ccc(/C=C\c2ncccn2)cc1, C12H11BN2O2:

28
OB(O)c1ccc(/C=C\c2ncccn2)cc1 C12H11BN2O2
O 0.466 -2.051 4.311
B -0.718 -1.804 3.672
O -1.860 -1.892 4.408
C -0.835 -1.432 2.159
C 0.276 -1.364 1.309
C 0.149 -1.033 -0.031
C -1.108 -0.757 -0.572
C -1.291 -0.452 -2.000
C -0.560 0.347 -2.793
C 0.540 1.246 -2.414
N 1.404 1.537 -3.398
C 2.396 2.371 -3.090
C 2.533 2.930 -1.829
C 1.570 2.580 -0.893
N 0.573 1.743 -1.170
C -2.228 -0.849 0.257
C -2.091 -1.166 1.601
H 1.232 -1.975 3.742
H -1.674 -2.125 5.320
H 1.270 -1.579 1.687
H 1.022 -0.999 -0.667
H -2.119 -0.969 -2.472
H -0.789 0.370 -3.850
H 3.095 2.599 -3.885
H 3.336 3.611 -1.592
H 1.589 2.985 0.111
H -3.210 -0.656 -0.155
H -2.967 -1.219 2.234

Harmonic vibrations (cm^-1): 19, 21, 32, 57, 101, 114, 166, 187, 248, 266, 328, 400, 401, 403, 429, 450, 494, 503, 549, 569, 585, 630, 646, 653, 662, 713, 765, 770, 805, 812, 837, 842, 861, 911, 973, 994, 995, 999, 1003, 1007, 1008, 1029, 1041, 1092, 1111, 1127, 1131, 1183, 1209, 1218, 1246, 1269, 1304, 1324, 1346, 1389, 1405, 1424, 1440, 1468, 1476, 1553, 1599, 1602, 1618, 1657, 1689, 3142, 3148, 3172, 3174, 3177, 3190, 3192, 3198, 3221, 3861, 3898
Zero-point energy: 565.4 kJ/mol
Entropy at 298.15 K (vibrations below 60 cm^-1 counted as 60): 507.8 J/(mol K)
Rotational constants (GHz): 1.043, 0.225, 0.197